Conformers of C=CCC(=O)/C=C(\O)SC, calculated (gas phase, atoms numbered as in the SMILES, hydrogens last, ±0.1 kcal/mol)

conformer	shape	relative energy (kcal/mol)
1	C1-C2-C3-C4 122°; C2-C3-C4-O5 67°; C3-C4-C6-C7 178°; C6-C7-O8-H17 0°; C6-C7-S9-C10 -180°; hydrogen bond O8-H···O5 1.52 Å	0.00
2	C1-C2-C3-C4 -120°; C2-C3-C4-O5 -83°; C3-C4-C6-C7 -177°; C6-C7-O8-H17 0°; C6-C7-S9-C10 179°; hydrogen bond O8-H···O5 1.53 Å	0.04
3	C1-C2-C3-C4 126°; C2-C3-C4-O5 50°; C3-C4-C6-C7 -180°; C6-C7-O8-H17 0°; C6-C7-S9-C10 179°; hydrogen bond O8-H···O5 1.52 Å	0.07
4	C1-C2-C3-C4 115°; C2-C3-C4-O5 -105°; C3-C4-C6-C7 -178°; C6-C7-O8-H17 0°; C6-C7-S9-C10 -179°; hydrogen bond O8-H···O5 1.54 Å	0.54